Computed reaction thermochemistry (isolated molecules, 298.15 K, ±4 kJ/mol)

| reaction | ΔH (kJ/mol) |
| --- | --- |
| C=CN(C(=O)c1ccc2ccccc2c1OCC)c1nnn[nH]1 + chlorine (ClCl) -> C=CN(C(=O)c1cc(Cl)c2ccccc2c1OCC)c1nnn[nH]1 + hydrogen chloride (Cl) | -118.2 |
| C=CN(C(=O)c1ccc2ccccc2c1OCC)c1nnn[nH]1 + hydrogen bromide (Br) -> CCOc1c(C(=O)N(CCBr)c2nnn[nH]2)ccc2ccccc12 | -80.4 |
| C=CN(C(=O)c1ccc2ccccc2c1OCC)c1nnn[nH]1 + hydrogen bromide (Br) -> CCOc1c(C(=O)N(c2nnn[nH]2)C(C)Br)ccc2ccccc12 | -73.8 |
| C=CN(C(=O)c1ccc2ccccc2c1OCC)c1nnn[nH]1 + hydrogen ([H][H]) -> CCOc1c(C(=O)N(CC)c2nnn[nH]2)ccc2ccccc12 | -140.7 |
| CCC(CCNC(C)=O)CC(F)(F)F + methane (C) -> CC(F)(F)F + CCC(C)CCNC(C)=O | 7.0 |
| CCC(CCNC(C)=O)CC(F)(F)F + chlorine (ClCl) -> CCC(CC(Cl)NC(C)=O)CC(F)(F)F + hydrogen chloride (Cl) | -129.3 |
| CCC(CCNC(C)=O)CC(F)(F)F + water (O) -> acetic acid (CC(=O)O) + CCC(CCN)CC(F)(F)F | 28.9 |
| CCC(CCNC(C)=O)CC(F)(F)F + chlorine (ClCl) -> CC(=O)NCCC(CC(F)(F)F)C(C)Cl + hydrogen chloride (Cl) | -125.8 |